Proton affinities, computed (gas phase, 298.15 K, ±0.02 eV)

Nc1cnc(N)nc1:

ion formed	atom	proton affinity (eV)
Nc1cnc(N)[nH+]c1	N	9.694
Nc1cnc([NH3+])nc1	N	9.202
Nc1ncc([NH3+])cn1	N	8.982

Nc1cnc(S)nc1:

ion formed	atom	proton affinity (eV)
Nc1cnc(S)[nH+]c1	N	9.474
[NH3+]c1cnc(S)nc1	N	8.605

Nc1cncnc1:

ion formed	atom	proton affinity (eV)
Nc1cnc[nH+]c1	N	9.492
[NH3+]c1cncnc1	N	8.505

Nc1ncc(C=O)cn1:

ion formed	atom	proton affinity (eV)
Nc1ncc(C=O)c[nH+]1	N	9.167
Nc1ncc(C=[OH+])cn1	O	8.923
[NH3+]c1ncc(C=O)cn1	N	8.496

Nc1ncc(CO)cn1:

ion formed	atom	proton affinity (eV)
Nc1ncc(CO)c[nH+]1	N	9.669
[NH3+]c1ncc(CO)cn1	N	8.962

Nc1ncc(F)cn1:

ion formed	atom	proton affinity (eV)
Nc1ncc(F)c[nH+]1	N	9.228
[NH3+]c1ncc(F)cn1	N	8.710

O=Cc1cnc(O)nc1:

ion formed	atom	proton affinity (eV)
O=Cc1cnc(O)[nH+]c1	N	9.028
Oc1ncc(C=[OH+])cn1	O	8.413
O=Cc1cnc([OH2+])nc1	O	7.299

O=Cc1cncnc1:

ion formed	atom	proton affinity (eV)
O=Cc1cnc[nH+]c1	N	8.950
[OH+]=Cc1cncnc1	O	8.081